# Acidities of NC(=O)c1cccc(C(=O)OCC(=O)O)c1 (computed, isolated molecules, 298.15 K, ±3 kJ/mol)

ion formed: atom, deprotonation enthalpy (kJ/mol)
- NC(=O)c1cccc(C(=O)OCC(=O)[O-])c1: O, 1364
- [NH-]C(=O)c1cccc(C(=O)OCC(=O)O)c1: N, 1448
- NC(=O)c1cccc(C(=O)O[CH-]C(=O)O)c1: C, 1487